Isomers of C10H20N6O4S (computed, gas phase, 298.15 K, ±4 kJ/mol)

| isomer | relative enthalpy (kJ/mol) |
| --- | --- |
| CC(C)[C@@]1(NNCO)c2conc2[C@H](NN)[C@@H]1S(N)(=O)=O | 0 |
| CC[C@@](C)(CC(C)(C)CS(N)(=O)=O)n1nnc([N+](=O)[O-])n1 | 34 |
| C[C@@H]1C[C@@](O)(NN)C[C@@H](/C=N/O)N1C#C[C@@H](N)S(N)(=O)=O | 47 |